# Bond dissociation enthalpies of Cc1nc(O)c[nH]1, calculated (gas phase, 298.15 K, ±0.019 eV)

bond: radicals formed | bond dissociation enthalpy (eV)
- C-C: [CH3] + Oc1c[nH][c]n1 | 4.794
- C-O: Cc1n[c]c[nH]1 + [OH] | 5.075
- C-H: [CH2]c1nc(O)c[nH]1 + [H] | 3.799
- O-H: Cc1nc([O])c[nH]1 + [H] | 3.524
- C-H: Cc1nc(O)[c][nH]1 + [H] | 5.077
- N-H: CC1=NC(O)=C[N]1 + [H] | 3.652